Geometry of Clc1ccc([C@@H]2N[C@@H]2C2CC2)cc1, C11H12ClN (calculated, gas phase, Å, at the energy minimum):

25
Clc1ccc([C@@H]2N[C@@H]2C2CC2)cc1
C -3.3013 -0.0363 0.0241
C -1.2948 1.2653 -0.1145
C -1.4213 -0.5971 1.3943
C 0.6892 0.7274 1.3274
H 2.6967 -0.1194 1.4462
H 2.1942 2.0640 0.9390
H 0.6199 -1.3453 -2.1855
H 1.6107 -1.9690 -0.0035
Cl -4.9281 -0.3437 -0.4882
H 0.8671 0.4238 -1.7969
H 3.3067 0.0737 -1.5772
C 2.6839 -0.8081 -1.5450
C -0.6952 0.4610 0.8495
C -2.5986 1.0233 -0.5319
C -2.7238 -0.8541 0.9860
H -3.0677 1.6456 -1.2795
H -0.9633 -1.2322 2.1420
H 3.1190 -1.6985 -1.9716
H -0.7265 2.0784 -0.5432
C 1.2030 -0.5937 -1.6764
C 1.7878 -0.9575 -0.3452
N 1.5886 1.4451 0.4152
H -3.2867 -1.6759 1.4027
C 1.8793 0.0447 0.7520
H 0.7609 0.9786 2.3800

Rotational constants (GHz): 1.598, 0.356, 0.336